A distorted molecule: calculated positions (Å) and forces (eV/Å, ±0.009); atoms in the order of the SMILES, hydrogens last

CS(=O)(=O)c1ccc(CCl)cc1:

Energy above the relaxed shape: 1.696 eV

Positions:
C1 1.076 -2.957 0.911
S2 1.486 -2.063 -0.679
O3 2.858 -1.776 -0.615
O4 0.887 -2.746 -1.768
C5 0.477 -0.559 -0.368
C6 1.148 0.495 0.247
C7 0.344 1.670 0.429
C8 -0.881 1.757 -0.037
C9 -1.772 3.088 0.088
Cl10 -2.585 3.075 1.655
C11 -1.424 0.615 -0.727
C12 -0.829 -0.506 -0.933
H13 1.401 -2.422 1.608
H14 1.643 -3.885 0.764
H15 0.005 -3.117 0.901
H16 2.170 0.431 0.558
H17 0.851 2.516 0.927
H18 -2.465 3.111 -0.708
H19 -0.985 3.911 0.165
H20 -2.445 0.812 -1.154
H21 -1.163 -1.359 -1.490

Forces:
C1 -1.862 -4.193 -7.838
S2 -3.300 0.296 3.020
O3 2.019 0.600 -0.255
O4 -0.159 -0.565 -0.891
C5 2.298 -0.968 -0.778
C6 -2.548 -0.015 -0.481
C7 4.424 0.375 1.594
C8 -4.000 0.440 -1.472
C9 4.061 -1.461 1.134
Cl10 -0.438 0.026 0.163
C11 -4.713 5.538 -0.029
C12 3.793 -3.262 0.526
H13 2.637 4.372 5.945
H14 -0.318 0.100 0.400
H15 -0.005 -0.094 0.162
H16 0.229 -0.065 0.079
H17 -0.520 -0.366 -0.277
H18 -0.629 0.476 -0.671
H19 -1.549 -0.746 -0.601
H20 0.952 -0.437 0.415
H21 -0.373 -0.052 -0.144